Enthalpies of isomers (computed, isolated molecules, 298.15 K)

**C9H13NO4Si (±0.7 kcal/mol)**

{"isomer": "COC[SiH2]OCc1ccc([N+](=O)[O-])cc1", "enthalpy_above_the_lowest_of_these_kcal_per_mol": 0.0}
{"isomer": "CO[C@@](O)(C[SiH3])c1ccc([N+](=O)[O-])cc1", "enthalpy_above_the_lowest_of_these_kcal_per_mol": 12.5}
{"isomer": "O=[N+]([O-])c1ccc(COCOC[SiH3])cc1", "enthalpy_above_the_lowest_of_these_kcal_per_mol": 31.0}

**C6H9FO3S (±0.2 kcal/mol)**

{"isomer": "CS(=O)(=O)C/C=C\\C(=O)CF", "enthalpy_above_the_lowest_of_these_kcal_per_mol": 0.0}
{"isomer": "CS(=O)(=O)C/C=C/C(=O)CF", "enthalpy_above_the_lowest_of_these_kcal_per_mol": 0.4}

**C7H12ClN (±0.19 kcal/mol)**

{"isomer": "Cl[C@@H]1NCC[C@H]2CC[C@H]21", "enthalpy_above_the_lowest_of_these_kcal_per_mol": 0.0}
{"isomer": "Cl[C@@H]1NCC[C@@H]2CC[C@@H]21", "enthalpy_above_the_lowest_of_these_kcal_per_mol": 1.3}
{"isomer": "Cl[C@@H]1NCC[C@@H]2CC[C@H]21", "enthalpy_above_the_lowest_of_these_kcal_per_mol": 7.7}
{"isomer": "Cl[C@@H]1NCC[C@H]2CC[C@@H]21", "enthalpy_above_the_lowest_of_these_kcal_per_mol": 8.5}

**C12H12N2O3S (±0.8 kcal/mol)**

{"isomer": "COc1ccccc1S(=O)(=O)Nc1ccccn1", "enthalpy_above_the_lowest_of_these_kcal_per_mol": 0.0}
{"isomer": "O=S(=O)(Nc1ccccc1)[C@@H]1CCc2ncoc21", "enthalpy_above_the_lowest_of_these_kcal_per_mol": 5.8}
{"isomer": "CC(=O)c1nncc2c(CCO)sc(C(C)=O)c12", "enthalpy_above_the_lowest_of_these_kcal_per_mol": 17.6}

**C9H10N2O (±0.5 kcal/mol)**

{"isomer": "C=Cc1cccc(NC(C)=O)n1", "enthalpy_above_the_lowest_of_these_kcal_per_mol": 0.0}
{"isomer": "NCc1ccc2cc(N)oc2c1", "enthalpy_above_the_lowest_of_these_kcal_per_mol": 9.1}
{"isomer": "C[C@@H]1C(=O)N[C@H]1c1ccncc1", "enthalpy_above_the_lowest_of_these_kcal_per_mol": 12.1}

**C9H8FN5O (±0.7 kcal/mol)**

{"isomer": "Cn1nc(C(=O)Nc2cccnc2)nc1F", "enthalpy_above_the_lowest_of_these_kcal_per_mol": 0.0}
{"isomer": "C#CN[C@@](F)(C#N)c1nncn1CC(C)=O", "enthalpy_above_the_lowest_of_these_kcal_per_mol": 72.2}

**C12H13FO (±0.2 kcal/mol)**

{"isomer": "C=CCC/C(O)=C/c1ccc(F)cc1", "enthalpy_above_the_lowest_of_these_kcal_per_mol": 0.0}
{"isomer": "C=CCC/C(O)=C\\c1ccc(F)cc1", "enthalpy_above_the_lowest_of_these_kcal_per_mol": 1.8}

**C5H9NOS (±0.18 kcal/mol)**

{"isomer": "CSCC(=O)/C=C\\N", "enthalpy_above_the_lowest_of_these_kcal_per_mol": 0.0}
{"isomer": "CSCC(=O)/C=C/N", "enthalpy_above_the_lowest_of_these_kcal_per_mol": 4.7}